Distorted molecules: calculated positions (Å) and forces (kcal/mol/Å, ±0.2); atoms in the order of the SMILES, hydrogens last

## C[S@](=O)C/C(=N\O)[C@@H]1CO1

Energy above the relaxed shape: 130.1 kcal/mol

atom x y z Fx Fy Fz
C1 2.397 -0.810 -1.545 11.9 -124.9 144.5
S2 0.869 -1.306 -0.358 -45.3 -5.1 -136.3
O3 -0.210 -1.626 -1.655 59.4 23.3 95.2
C4 0.536 0.437 0.324 66.2 5.0 -168.5
C5 -0.506 0.391 1.185 -171.9 47.1 -126.1
N6 -0.513 0.005 2.312 42.5 -62.0 137.9
O7 0.921 -0.468 2.540 -56.9 -40.1 144.5
C8 -2.040 0.724 0.569 174.7 5.6 -86.3
C9 -2.364 0.576 -0.895 -84.2 22.4 91.1
O10 -1.874 1.839 -0.340 -26.9 -20.4 0.0
H11 2.620 -1.772 -2.021 -5.1 21.0 -7.2
H12 3.096 -0.583 -0.722 10.9 -7.8 -13.3
H13 2.189 0.046 -1.940 -39.1 104.2 -76.7
H14 1.446 0.515 0.854 28.6 24.8 2.3
H15 0.357 1.090 -0.764 13.7 -35.2 82.6
H16 0.700 -0.885 3.629 32.0 42.7 -114.2
H17 -2.567 0.765 1.390 -89.0 12.2 80.4
H18 -1.706 0.020 -1.525 0.2 -9.4 -13.8
H19 -3.608 0.563 -0.804 78.2 -3.5 -36.0

Bond to hydrogen, length, relaxed length, force on H away from its neighbour:
C1–H11 1.096 1.087 -16.3
C1–H12 1.103 1.089 -4.6
C1–H13 0.965 1.087 132.2
C4–H14 1.056 1.089 27.6
C4–H15 1.281 1.090 -90.0
O7–H16 1.187 0.959 -125.7
C8–H17 0.976 1.082 116.1
C9–H18 1.067 1.082 13.2
C9–H19 1.247 1.081 -80.6

## C[S@](=O)[C@H]1C=C(O)C1

Energy above the relaxed shape: 12.0 kcal/mol

atom x y z Fx Fy Fz
C1 -0.088 -2.500 -0.286 0.0 0.4 0.1
S2 -1.007 -1.032 -0.769 -0.2 -0.5 0.0
O3 -1.146 -1.089 -2.244 0.1 0.2 0.3
C4 0.314 0.142 -0.415 -0.2 0.7 0.9
C5 -0.101 1.576 -0.646 1.0 -2.8 2.8
C6 -0.001 1.862 0.662 -11.9 42.0 -3.9
O7 -0.217 3.018 1.394 72.7 -192.6 115.0
C8 0.431 0.497 1.103 -0.2 2.2 6.1
H9 -0.739 -3.354 -0.452 -0.2 -0.3 0.0
H10 0.181 -2.434 0.767 0.1 -0.1 0.0
H11 0.796 -2.576 -0.916 0.1 0.0 -0.1
H12 1.223 -0.204 -0.909 0.2 0.3 0.3
H13 -0.376 2.113 -1.538 0.0 -0.1 0.0
H14 -0.477 3.674 0.925 -61.8 150.6 -121.2
H15 -0.270 -0.026 1.756 0.4 0.0 -0.3
H16 1.440 0.422 1.504 -0.1 -0.2 0.0

Bond to hydrogen, length, relaxed length, force on H away from its neighbour:
C1–H9 1.087 1.087 0.4
C1–H10 1.089 1.089 0.0
C1–H11 1.088 1.088 0.1
C4–H12 1.091 1.091 -0.1
C5–H13 1.077 1.077 0.0
O7–H14 0.847 0.962 202.7
C8–H15 1.091 1.091 -0.4
C8–H16 1.088 1.088 -0.1

## C[S@](=O)C(=O)/C=C/[C@H](O)C1CC1

Energy above the relaxed shape: 203.5 kcal/mol

atom x y z Fx Fy Fz
C1 0.258 4.270 0.444 51.8 65.2 39.1
S2 0.875 2.757 1.261 -38.5 70.2 31.7
O3 1.718 2.155 0.280 39.0 -39.4 -44.1
C4 -0.887 2.309 1.255 106.0 -201.3 -112.1
O5 -1.632 2.801 1.932 -118.3 86.0 95.0
C6 -1.123 0.744 0.548 -234.4 199.3 126.3
C7 -0.321 0.049 -0.012 193.2 -143.6 -117.2
C8 -0.664 -1.260 -0.704 -35.0 1.1 71.0
O9 -2.139 -1.514 -0.414 83.6 186.2 26.6
C10 0.186 -2.486 -0.084 -444.7 330.0 259.3
C11 0.383 -3.510 -0.789 -89.8 -391.8 -147.7
C12 1.315 -2.631 -0.469 575.4 36.4 -124.0
H13 0.059 4.119 -0.633 -12.6 -5.1 18.7
H14 -0.506 4.778 1.177 28.8 -21.2 -45.1
H15 1.249 4.909 0.461 -46.3 -18.8 -2.3
H16 -2.286 0.478 0.550 61.5 12.8 7.4
H17 0.750 0.338 -0.196 -27.6 -8.1 10.2
H18 -0.414 -0.944 -1.705 -7.4 -26.0 -24.6
H19 -2.219 -2.323 -0.660 -29.4 -188.5 -56.0
H20 -0.193 -2.482 0.971 18.1 -6.0 -19.3
H21 -0.057 -3.487 -1.859 21.1 -21.3 43.0
H22 0.390 -4.649 -0.043 -5.1 74.2 -68.9
H23 2.290 -2.895 0.129 -52.8 6.4 -13.1
H24 1.853 -2.188 -1.429 -36.6 3.3 46.1

Bond to hydrogen, length, relaxed length, force on H away from its neighbour:
C1–H13 1.106 1.088 -15.3
C1–H14 1.174 1.085 -56.1
C1–H15 1.179 1.086 -49.1
C6–H16 1.193 1.082 -62.8
C7–H17 1.124 1.082 -30.0
C8–H18 1.079 1.100 13.5
O9–H19 0.849 0.960 198.5
C10–H20 1.121 1.082 -24.3
C11–H21 1.157 1.082 -48.2
C11–H22 1.362 1.078 -99.8
C12–H23 1.174 1.078 -52.0
C12–H24 1.186 1.081 -52.7

## OOCB(O)O

Energy above the relaxed shape: 92.9 kcal/mol

atom x y z Fx Fy Fz
O1 -2.114 -0.008 -0.143 135.9 -50.4 -124.2
O2 -1.068 0.874 0.259 -46.6 125.7 -1.6
C3 0.237 0.498 0.642 -92.4 -130.1 81.5
B4 0.668 -0.350 -0.520 215.3 -49.1 34.5
O5 0.490 -0.417 -1.768 -161.0 66.4 -94.2
O6 2.157 -0.972 -0.473 -83.2 26.1 86.6
H7 -2.723 0.036 0.472 -100.6 18.8 125.3
H8 -0.149 -0.328 1.597 47.4 40.8 -47.8
H9 0.798 1.265 1.155 -6.5 10.9 -11.1
H10 -0.433 0.162 -1.884 72.2 -50.1 -7.7
H11 2.212 -0.968 0.533 19.5 -9.1 -41.3

Bond to hydrogen, length, relaxed length, force on H away from its neighbour:
O1–H7 0.867 0.963 160.6
C3–H8 1.320 1.095 -74.0
C3–H9 1.080 1.094 -0.9
O5–H10 1.096 0.959 -86.5
O6–H11 1.008 0.956 -40.2

## C=CCC[SiH2]c1ccc(F)cc1

Energy above the relaxed shape: 194.5 kcal/mol

atom x y z Fx Fy Fz
C1 1.411 -2.028 -1.763 -20.7 201.4 -166.0
C2 1.434 -0.577 -2.297 42.4 -34.5 53.9
C3 1.834 0.660 -1.363 -139.4 -121.2 38.0
C4 0.712 1.612 -1.328 -28.3 131.5 -63.3
Si5 -1.092 1.033 -1.043 12.0 90.3 -3.4
C6 -1.000 0.381 0.634 -44.9 -100.5 -22.9
C7 -0.943 0.979 1.802 3.4 95.1 100.6
C8 -0.925 0.280 3.116 -6.9 144.6 3.0
C9 -1.044 -1.009 3.261 4.0 -16.1 -306.6
F10 -0.939 -1.705 4.188 14.9 -129.6 248.9
C11 -1.031 -1.896 1.956 -36.1 255.8 -35.6
C12 -1.252 -1.055 0.727 57.3 -101.1 -2.2
H13 1.589 -1.936 -0.803 20.3 -29.3 103.9
H14 1.346 -2.328 -2.765 -3.6 -72.6 -6.3
H15 1.398 -0.244 -3.385 -6.3 -26.0 29.6
H16 1.745 0.238 -0.316 22.0 4.7 -18.9
H17 2.674 1.127 -1.519 110.5 43.8 -25.3
H18 0.623 2.355 -2.529 6.7 -51.6 70.9
H19 0.988 2.576 -0.636 -21.2 -54.5 -29.5
H20 -1.630 0.133 -2.097 0.1 4.3 8.8
H21 -1.865 2.536 -0.847 18.1 -51.3 -14.4
H22 -0.957 2.217 1.851 6.1 -78.5 -0.2
H23 -0.922 0.993 4.020 3.0 -32.4 -31.4
H24 -1.072 -2.871 1.924 -5.9 -113.0 3.4
H25 -1.229 -1.703 -0.329 -7.5 40.7 64.9

Bond to hydrogen, length, relaxed length, force on H away from its neighbour:
C1–H13 0.981 1.083 102.6
C1–H14 1.048 1.080 27.0
C2–H15 1.138 1.086 -35.7
C3–H16 1.132 1.092 -21.0
C3–H17 0.974 1.093 120.4
C4–H18 1.415 1.094 -87.7
C4–H19 1.218 1.093 -64.7
Si5–H20 1.487 1.478 -8.9
Si5–H21 1.701 1.480 -55.2
C7–H22 1.239 1.083 -78.5
C8–H23 1.151 1.081 -44.7
C11–H24 0.976 1.081 113.0
C12–H25 1.239 1.082 -76.7

## C=CC/C=C/C=C\C=C\C(F)(F)F

Energy above the relaxed shape: 173.1 kcal/mol

atom x y z Fx Fy Fz
C1 -4.005 -2.363 2.173 -58.6 99.8 34.0
C2 -2.771 -2.051 1.975 70.5 67.4 -57.5
C3 -2.362 -0.408 1.819 16.0 -187.3 -169.2
C4 -1.891 -0.204 0.380 -70.1 -0.1 -50.6
C5 -0.705 0.211 -0.113 -64.6 -40.8 65.0
C6 -0.338 0.292 -1.409 -79.4 22.8 -115.5
C7 0.811 0.687 -1.918 29.2 15.8 -44.3
C8 1.977 0.980 -1.210 17.0 -24.9 133.3
C9 3.189 1.224 -1.596 65.0 75.8 -162.6
C10 4.457 1.572 -0.756 12.7 -41.3 -600.0
F11 4.877 2.702 -0.965 59.3 140.5 -28.0
F12 5.456 0.639 -1.225 0.8 18.6 -7.0
F13 4.267 1.314 0.245 -97.1 -138.3 657.6
H14 -4.762 -1.526 2.456 28.9 -40.3 -13.2
H15 -4.277 -3.317 2.263 -32.8 -83.0 2.7
H16 -2.056 -2.816 1.558 -10.6 24.0 21.0
H17 -1.550 -0.410 2.280 150.4 24.7 117.2
H18 -3.116 0.091 2.080 -130.5 96.2 52.1
H19 -2.686 -0.394 -0.443 24.9 6.8 33.2
H20 0.011 0.256 0.582 68.0 15.8 60.8
H21 -1.242 0.312 -2.159 41.0 -12.8 29.4
H22 0.990 0.872 -2.977 -16.1 -7.3 -1.2
H23 2.043 0.868 -0.054 -24.0 -0.7 -37.6
H24 3.300 1.570 -2.838 0.0 -31.4 80.2

Bond to hydrogen, length, relaxed length, force on H away from its neighbour:
C1–H14 1.163 1.081 -51.0
C1–H15 0.996 1.080 88.7
C2–H16 1.127 1.084 -30.8
C3–H17 0.934 1.091 188.6
C3–H18 0.941 1.092 170.0
C4–H19 1.160 1.087 -41.7
C5–H20 0.999 1.084 91.8
C6–H21 1.175 1.085 -50.5
C7–H22 1.090 1.083 -2.7
C8–H23 1.163 1.082 -38.7
C9–H24 1.294 1.082 -85.4

## C#C[C@H](C=C)N/C=C/C1CCC1

Energy above the relaxed shape: 129.6 kcal/mol

atom x y z Fx Fy Fz
C1 -0.502 1.284 -2.916 -40.4 96.4 332.5
C2 -0.559 1.626 -1.667 -2.4 -32.9 -176.6
C3 -0.894 2.108 -0.368 27.1 -22.3 95.3
C4 -1.367 3.545 -0.135 -2.7 -36.0 -36.0
C5 -1.608 4.286 -1.230 -42.3 87.7 83.4
N6 0.334 1.881 0.620 11.2 150.1 -84.7
C7 0.846 0.657 0.699 -2.1 -97.9 -0.3
C8 0.261 -0.573 0.464 54.3 42.6 18.0
C9 0.979 -1.837 0.819 -150.7 -5.2 -83.1
C10 1.055 -2.995 -0.258 21.9 59.3 -43.0
C11 0.947 -3.895 0.888 -276.9 -72.8 -124.5
C12 0.272 -2.878 1.675 -102.3 67.6 94.0
H13 -0.317 1.025 -3.784 37.9 -55.3 -179.8
H14 -1.574 1.393 0.132 -7.5 8.9 -12.5
H15 -1.649 3.810 0.912 12.9 -2.8 -27.3
H16 -1.514 4.020 -2.264 4.8 -1.2 -1.9
H17 -2.083 5.370 -0.827 29.8 -62.6 -46.9
H18 1.111 2.704 0.163 -56.4 -73.8 46.1
H19 1.811 0.606 1.138 19.5 4.1 9.2
H20 -0.652 -0.625 -0.059 -24.0 -7.9 -8.8
H21 1.830 -1.804 1.256 141.5 31.6 52.4
H22 1.934 -2.881 -0.874 18.8 -13.9 3.5
H23 0.290 -3.012 -1.052 -10.6 0.9 24.0
H24 0.203 -4.948 0.624 52.4 62.6 20.6
H25 1.702 -4.204 1.269 216.8 -84.8 102.4
H26 0.414 -2.802 2.843 1.7 -7.4 -49.8
H27 -0.942 -2.616 1.594 67.7 -35.1 -6.2

Bond to hydrogen, length, relaxed length, force on H away from its neighbour:
C1–H13 0.925 1.062 191.9
C3–H14 1.106 1.095 -6.8
C4–H15 1.116 1.083 -29.5
C5–H16 1.072 1.080 2.6
C5–H17 1.250 1.081 -80.7
N6–H18 1.221 1.009 -102.9
C7–H19 1.061 1.084 21.3
C8–H20 1.053 1.085 25.6
C9–H21 0.957 1.092 150.8
C10–H22 1.079 1.088 11.8
C10–H23 1.103 1.091 -9.9
C11–H24 1.316 1.088 -83.8
C11–H25 0.900 1.089 254.2
C12–H26 1.179 1.087 -49.6
C12–H27 1.245 1.091 -73.0

## Cc1cc([C@H]2CO2)[nH]n1

Energy above the relaxed shape: 18.4 kcal/mol

atom x y z Fx Fy Fz
C1 -1.357 -2.135 1.882 -38.2 31.5 -15.8
C2 -0.577 -1.304 0.935 -24.0 -6.3 12.9
C3 -1.045 -0.155 0.249 -9.0 32.5 -5.9
C4 0.042 0.334 -0.451 39.1 -55.8 -4.8
C5 0.343 1.429 -1.426 -4.0 -15.0 46.0
C6 1.465 2.359 -1.218 -27.4 94.7 92.7
O7 1.607 1.377 -2.053 15.2 -79.3 -88.3
N8 1.014 -0.652 -0.236 40.4 19.6 -15.5
N9 0.661 -1.649 0.655 3.8 44.7 -33.6
H10 -2.256 -2.484 1.337 10.0 -4.8 13.8
H11 -1.688 -1.550 2.742 -2.0 1.2 -3.0
H12 -0.759 -2.902 2.251 18.6 -35.9 9.1
H13 -2.027 0.349 0.243 15.5 -15.5 8.3
H14 -0.503 1.768 -1.958 -11.2 6.9 -22.8
H15 1.294 3.409 -1.552 11.6 -19.0 -3.7
H16 1.979 2.278 -0.252 0.6 2.8 -7.7
H17 1.975 -0.633 -0.660 -39.1 -2.2 18.5

Bond to hydrogen, length, relaxed length, force on H away from its neighbour:
C1–H10 1.108 1.089 -13.4
C1–H11 1.092 1.089 -1.1
C1–H12 1.040 1.087 40.4
C3–H13 1.104 1.075 -20.9
C5–H14 1.055 1.083 22.7
C6–H15 1.115 1.082 -18.6
C6–H16 1.097 1.083 -6.7
N8–H17 1.051 1.004 -43.3